## Computed reaction energies (gas phase, 298.15 K, machine-learned potential, ±0.03 eV)

reaction,reaction enthalpy (eV)
O=C(CC(F)F)OO + C (methane) ⇌ CCC(=O)OO + FCF,0.252
O=C(CC(F)F)OO + ClCl (chlorine) ⇌ O=C(OO)C(Cl)C(F)F + Cl (hydrogen chloride),-0.932
O=C(CC(F)F)OO + CSC (dimethyl sulfide) ⇌ O=C(O)CC(F)F + CS(C)=O (dimethyl sulfoxide),-2.109
O=C(CC(F)F)OO + [H][H] (hydrogen) ⇌ O=C(O)CC(F)F + O (water),-3.432
O=C(CC(F)F)OO + C (methane) ⇌ CC(=O)OO (peracetic acid) + CC(F)F,-0.081
O=C(CC(F)F)OO + ClCl (chlorine) ⇌ O=C(CC(F)(F)Cl)OO + Cl (hydrogen chloride),-1.183
Sc1ccccc1 (thiophenol) + O[N+](=O)[O-] (nitric acid) ⇌ O=[N+]([O-])c1ccc(S)cc1 + O (water),-1.327
Sc1ccccc1 (thiophenol) + O[N+](=O)[O-] (nitric acid) ⇌ O=[N+]([O-])c1ccccc1S + O (water),-1.184
Sc1ccccc1 (thiophenol) + ClCl (chlorine) ⇌ Sc1ccc(Cl)cc1 + Cl (hydrogen chloride),-1.255
Sc1ccccc1 (thiophenol) + ClCl (chlorine) ⇌ Sc1ccccc1Cl + Cl (hydrogen chloride),-1.273
CC(=O)C(=O)CB(O)O + C#N (hydrogen cyanide) ⇌ CC(=O)C(O)(C#N)CB(O)O,-0.525
CC(=O)C(=O)CB(O)O + CO (methanol) ⇌ COC(O)(CB(O)O)C(C)=O,-0.469
CC(=O)C(=O)CB(O)O + [H][H] (hydrogen) ⇌ CC(O)C(=O)CB(O)O,-0.845
CC(=O)C(=O)CB(O)O + O (water) ⇌ CC(=O)C(O)(O)CB(O)O,-0.296
CC(=O)C(=O)CB(O)O + CN (methylamine) ⇌ CN=C(C)C(=O)CB(O)O + O (water),-0.245
CC(=O)C(=O)CB(O)O + ClCl (chlorine) ⇌ O=C(CCl)C(=O)CB(O)O + Cl (hydrogen chloride),-1.004
CC(=O)C(=O)CB(O)O + CN (methylamine) ⇌ CN=C(CB(O)O)C(C)=O + O (water),-0.232
CC(=O)C(=O)CB(O)O + ClCl (chlorine) ⇌ CC(=O)C(=O)C(Cl)B(O)O + Cl (hydrogen chloride),-1.038
O=CN(Br)C(=O)O + O (water) ⇌ O=C(O)O + O=CNBr,-0.036
O=CN(Br)C(=O)O + OO (hydrogen peroxide) ⇌ O=C(O)N(Br)C(=O)O + O (water),-3.499
O=CN(Br)C(=O)O + CO (methanol) ⇌ COC(=O)N(Br)C=O + O (water),-0.214
O=CN(Br)C(=O)O + O (water) ⇌ O=C(O)NBr + O=CO (formic acid),-0.038
O=CN(Br)C(=O)O + CN (methylamine) ⇌ CNC(=O)N(Br)C=O + O (water),-0.430